## Proton affinities, computed (gas phase, 298.15 K, ±2 kJ/mol)

### CNc1cccnc1CO

ion formed	atom	proton affinity (kJ/mol)
CNc1ccc[nH+]c1CO	N	977
C[NH2+]c1cccnc1CO	N	922

### CNc1cccnn1

ion formed	atom	proton affinity (kJ/mol)
CNc1cccn[nH+]1	N	966
CNc1ccc[nH+]n1	N	963
C[NH2+]c1cccnn1	N	874

### CNc1cccs1

ion formed	atom	proton affinity (kJ/mol)
C[NH2+]c1cccs1	N	893

### CNc1ccnc(Br)c1

ion formed	atom	proton affinity (kJ/mol)
CNc1cc[nH+]c(Br)c1	N	970
C[NH2+]c1ccnc(Br)c1	N	853

### CNc1ccnc(N=Nc2nnnc(C(C)=O)c2C(N)=O)n1

ion formed	atom	proton affinity (kJ/mol)
CNc1cc[nH+]c(N=Nc2nnnc(C(C)=O)c2C(N)=O)n1	N	984
CNc1ccnc(N=Nc2nnnc(C(C)=O)c2C(N)=O)[nH+]1	N	948
CNc1ccnc(N=Nc2nnnc(C(C)=O)c2C(N)=[OH+])n1	O	921
CNc1ccnc(N=Nc2[nH+]nnc(C(C)=O)c2C(N)=O)n1	N	906
CNc1ccnc(N=Nc2nn[nH+]c(C(C)=O)c2C(N)=O)n1	N	906
CNc1ccnc(N=Nc2n[nH+]nc(C(C)=O)c2C(N)=O)n1	N	903
C[NH2+]c1ccnc(N=Nc2nnnc(C(C)=O)c2C(N)=O)n1	N	843

### CNc1ccnc(S)c1

ion formed	atom	proton affinity (kJ/mol)
CNc1cc[nH+]c(S)c1	N	980
C[NH2+]c1ccnc(S)c1	N	869
CNc1ccnc([SH2+])c1	S	814

### CNc1ccncc1

ion formed	atom	proton affinity (kJ/mol)
CNc1cc[nH+]cc1	N	996
C[NH2+]c1ccncc1	N	871